Calculated conformers (isolated molecules, atoms numbered as in the SMILES, hydrogens last, machine-learned potential, ±0.004 eV):

C/C=C\[C@@H]1CCO[C@@]1(SC)N(C)C

conformer: shape | energy above the lowest (eV)
- 1: C2-C3-C4-C5 -115°; O7-C8-S9-C10 29°; O7-C8-N11-C12 -58° | 0.000
- 2: C2-C3-C4-C5 -124°; O7-C8-S9-C10 52°; O7-C8-N11-C12 50° | 0.008
- 3: C2-C3-C4-C5 -114°; O7-C8-S9-C10 -47°; O7-C8-N11-C12 -179° | 0.025
- 4: C2-C3-C4-C5 -118°; O7-C8-S9-C10 158°; O7-C8-N11-C12 78° | 0.038

C/C=C\[C@@H]1CCO[C@]1(SC)N(C)C

- 1: C2-C3-C4-C5 -116°; O7-C8-S9-C10 -36°; O7-C8-N11-C12 -176° | 0.000
- 2: C2-C3-C4-C5 -115°; O7-C8-S9-C10 149°; O7-C8-N11-C12 180° | 0.075
- 3: C2-C3-C4-C5 -125°; O7-C8-S9-C10 -59°; O7-C8-N11-C12 -172° | 0.084
- 4: C2-C3-C4-C5 -121°; O7-C8-S9-C10 55°; O7-C8-N11-C12 171° | 0.143

Nc1ccc(C[C@@H](O)[C@@H](O)CC(=O)O)cc1

- 1: H17-N1-C2-C3 156°; C4-C5-C6-C7 -96°; C5-C6-C7-O8 60°; C6-C7-O8-H24 -48°; C6-C7-C9-O10 60°; hydrogen bond O10-H···O13 2.07 Å | 0.000
- 2: H17-N1-C2-C3 157°; C4-C5-C6-C7 -60°; C5-C6-C7-O8 175°; C6-C7-O8-H24 64°; C6-C7-C9-O10 -169°; hydrogen bond O8-H···O13 1.84 Å; hydrogen bond O10-H···O8 2.05 Å | 0.070
- 3: H17-N1-C2-C3 27°; C4-C5-C6-C7 105°; C5-C6-C7-O8 -179°; C6-C7-O8-H24 -160°; C6-C7-C9-O10 85°; hydrogen bond O8-H···O13 2.00 Å | 0.087
- 4: H17-N1-C2-C3 -26°; C4-C5-C6-C7 -96°; C5-C6-C7-O8 56°; C6-C7-O8-H24 -46°; C6-C7-C9-O10 -62° | 0.103
- 5: H17-N1-C2-C3 26°; C4-C5-C6-C7 81°; C5-C6-C7-O8 63°; C6-C7-O8-H24 -57°; C6-C7-C9-O10 -180°; hydrogen bond O10-H···O8 2.13 Å; hydrogen bond O14-H···O10 1.78 Å | 0.108

Nc1ccc(C[C@@H](O)[C@H](O)CC(=O)O)cc1

- 1: H17-N1-C2-C3 -156°; C4-C5-C6-C7 -63°; C5-C6-C7-O8 171°; C6-C7-O8-H24 162°; C6-C7-C9-O10 -165°; hydrogen bond O8-H···O10 2.02 Å; hydrogen bond O10-H···O13 2.05 Å | 0.000
- 2: H17-N1-C2-C3 -156°; C4-C5-C6-C7 -100°; C5-C6-C7-O8 57°; C6-C7-O8-H24 -46°; C6-C7-C9-O10 -67°; hydrogen bond O10-H···O8 2.15 Å | 0.008
- 3: H17-N1-C2-C3 27°; C4-C5-C6-C7 62°; C5-C6-C7-O8 -75°; C6-C7-O8-H24 165°; C6-C7-C9-O10 -175°; hydrogen bond O8-H···O10 2.17 Å; hydrogen bond O10-H···O13 2.02 Å | 0.016
- 4: H17-N1-C2-C3 27°; C4-C5-C6-C7 91°; C5-C6-C7-O8 65°; C6-C7-O8-H24 74°; C6-C7-C9-O10 -66°; hydrogen bond O8-H···O10 2.24 Å; hydrogen bond O10-H···O13 2.01 Å | 0.020
- 5: H17-N1-C2-C3 -27°; C4-C5-C6-C7 -99°; C5-C6-C7-O8 -61°; C6-C7-O8-H24 78°; C6-C7-C9-O10 -78°; hydrogen bond O8-H···O10 2.16 Å; hydrogen bond O10-H···O13 2.04 Å | 0.081

CS(=O)(=O)/N=C/C=C\[C@@H]1CO1

- 1: C1-S2-N5-C6 128°; N5-C6-C7-C8 177°; C7-C8-C9-C10 -147° | 0.000
- 2: C1-S2-N5-C6 131°; N5-C6-C7-C8 -179°; C7-C8-C9-C10 71° | 0.039
- 3: C1-S2-N5-C6 129°; N5-C6-C7-C8 -176°; C7-C8-C9-C10 56° | 0.041
- 4: C1-S2-N5-C6 -132°; N5-C6-C7-C8 -180°; C7-C8-C9-C10 78° | 0.047
- 5: C1-S2-N5-C6 126°; N5-C6-C7-C8 11°; C7-C8-C9-C10 -137° | 0.064